Geometry (calculated, isolated molecules, Å, at the energy minimum):

C[C@H]1CS[C@H](N)[C@H](S)[C@H]1N(C)C, C8H18N2S2

Rotational constants (GHz): 0.846, 0.621, 0.529

30
C8H18N2S2
C -1.954 -1.350 1.329
C -1.420 -0.069 0.701
C -0.850 0.851 1.778
S -0.326 2.453 1.124
C 0.859 1.804 -0.113
N 1.570 2.849 -0.801
C 0.167 0.875 -1.113
S -0.983 1.785 -2.197
C -0.500 -0.383 -0.498
N 0.398 -1.519 -0.281
C 1.558 -1.331 0.568
C 0.797 -2.147 -1.528
H -1.163 -1.897 1.841
H -2.366 -2.012 0.568
H -2.740 -1.119 2.049
H -2.265 0.475 0.269
H -0.022 0.395 2.321
H -1.627 1.071 2.511
H 1.582 1.220 0.454
H 2.005 3.481 -0.143
H 0.934 3.377 -1.385
H 0.940 0.544 -1.811
H -1.737 2.286 -1.208
H -1.182 -0.743 -1.271
H 2.343 -0.710 0.110
H 1.997 -2.308 0.772
H 1.276 -0.890 1.520
H 1.483 -1.533 -2.131
H 1.308 -3.083 -1.305
H -0.082 -2.369 -2.129

C[C@H]1CS[C@H](N)[C@@H](S)[C@@H]1N(C)C, C8H18N2S2

Rotational constants (GHz): 0.871, 0.657, 0.420

30
C8H18N2S2
C 1.083 -1.133 -1.971
C 1.102 -0.286 -0.702
C 1.812 1.028 -1.006
S 2.029 2.073 0.444
C 0.279 2.204 0.951
N 0.193 2.974 2.174
C -0.328 0.816 1.124
S -2.077 0.924 1.640
C -0.318 -0.025 -0.168
N -1.129 -1.211 0.067
C -1.964 -1.679 -1.015
C -0.512 -2.276 0.822
H 0.462 -0.668 -2.738
H 2.093 -1.232 -2.372
H 0.699 -2.132 -1.787
H 1.675 -0.806 0.070
H 2.814 0.838 -1.390
H 1.265 1.582 -1.773
H -0.269 2.736 0.171
H 0.553 3.907 2.026
H 0.759 2.543 2.896
H 0.240 0.299 1.902
H -1.903 2.064 2.325
H -0.853 0.563 -0.923
H -2.440 -0.829 -1.501
H -2.751 -2.311 -0.601
H -1.436 -2.265 -1.780
H 0.011 -1.872 1.687
H 0.202 -2.879 0.242
H -1.290 -2.944 1.190